Calculated electron affinities of radicals (gas phase, 298.15 K, ±3 kJ/mol):

radical                                   anion                                      electron affinity (kJ/mol)
C[N]Cc1nc[nH]n1                           C[N-]Cc1nc[nH]n1                           75
C[Si](C)(COCC(F)(F)F)C1CCS[C](C(N)=O)C1   C[Si](C)(COCC(F)(F)F)C1CCS[C-](C(N)=O)C1   171
COC1=C(C(O)(c2ncn[nH]2)C(F)F)C=C[N]1      COc1[n-]ccc1C(O)(c1ncn[nH]1)C(F)F          243
C[Si](C)(COCC(F)(F)F)C1CCSC(C([NH])=O)C1  C[Si](C)(COCC(F)(F)F)C1CCSC(C([NH-])=O)C1  307
COc1[nH]ccc1C([O])(c1ncn[nH]1)C(F)F       COc1[nH]ccc1C([O-])(c1ncn[nH]1)C(F)F       317
CNCC1=N[N]C=N1                            CNCc1nc[n-]n1                              330
COc1[nH]ccc1C(O)(C1=NC=N[N]1)C(F)F        COc1[nH]ccc1C(O)(c1ncn[n-]1)C(F)F          368